Computed proton affinities (gas phase, 298.15 K, ±0.5 kcal/mol):

COC(=O)c1cc(-c2ccccc2)on1

| ion formed | atom | proton affinity (kcal/mol) |
| --- | --- | --- |
| COC(=O)c1cc(-c2ccccc2)o[nH+]1 | N | 211.8 |
| COC(=[OH+])c1cc(-c2ccccc2)on1 | O | 202.9 |
| C[OH+]C(=O)c1cc(-c2ccccc2)on1 | O | 185.1 |

CCc1cccc(CCC(=O)O)c1

| ion formed | atom | proton affinity (kcal/mol) |
| --- | --- | --- |
| CCc1cccc(CCC(O)=[OH+])c1 | O | 202.8 |

COCC(OC)OC

| ion formed | atom | proton affinity (kcal/mol) |
| --- | --- | --- |
| COC(C[OH+]C)OC | O | 203.7 |
| COCC(OC)[OH+]C | O | 203.6 |

COC1Cc2conc21

| ion formed | atom | proton affinity (kcal/mol) |
| --- | --- | --- |
| COC1Cc2co[nH+]c21 | N | 208.6 |
| C[OH+]C1Cc2conc21 | O | 185.4 |

CC(=O)Oc1nc(C(F)(F)F)cs1

| ion formed | atom | proton affinity (kcal/mol) |
| --- | --- | --- |
| CC(=O)Oc1[nH+]c(C(F)(F)F)cs1 | N | 211.5 |

OCOCCc1ccccc1

| ion formed | atom | proton affinity (kcal/mol) |
| --- | --- | --- |
| [OH2+]COCCc1ccccc1 | O | 201.1 |
| OC[OH+]CCc1ccccc1 | O | 200.8 |

O=C(CCl)OCS

| ion formed | atom | proton affinity (kcal/mol) |
| --- | --- | --- |
| [OH+]=C(CCl)OCS | O | 192.9 |
| O=C(CCl)OC[SH2+] | S | 182.7 |
| O=C(CCl)[OH+]CS | O | 173.4 |

OCC1CCN(C2CC2)C1

| ion formed | atom | proton affinity (kcal/mol) |
| --- | --- | --- |
| OCC1CC[NH+](C2CC2)C1 | N | 235.0 |

NCCNC(=O)OCS

| ion formed | atom | proton affinity (kcal/mol) |
| --- | --- | --- |
| [NH3+]CCNC(=O)OCS | N | 229.1 |
| NCCNC(=O)OC[SH2+] | S | 186.0 |

ON1CCN(Cl)CC1

| ion formed | atom | proton affinity (kcal/mol) |
| --- | --- | --- |
| ON1CC[NH+](Cl)CC1 | N | 211.1 |
| O[NH+]1CCN(Cl)CC1 | N | 210.8 |

C#CC(C[N+](=O)[O-])C(=O)NCN

| ion formed | atom | proton affinity (kcal/mol) |
| --- | --- | --- |
| C#CC(C[N+](=O)[O-])C(=O)NC[NH3+] | N | 222.8 |
| C#CC(C[N+](=O)[O-])C(=[OH+])NCN | O | 217.6 |